Computed reaction enthalpies from bond strengths (isolated molecules, 298.15 K, bond dissociation enthalpies in kJ/mol, from a machine-learned potential, ±1.8 kJ/mol)

COC1COOC1 + hydrogen ([H][H]) → C1COOC1 + methanol (CO); broken C-O in COC1COOC1 359.9, H-H in hydrogen ([H][H]) 435.4; formed C-H in C1COOC1 418.9, O-H in methanol (CO) 438.1; ΔH 795.3 - 857.0 = -61.7 kJ/mol